Vibrations (computed, gas phase, harmonic)

Clc1ccc([C@@H]2O[C@@H]2[C@@H]2CO2)cc1, C10H9ClO2:

Harmonic vibrations (cm^-1): 36, 55, 70, 124, 159, 222, 274, 295, 325, 366, 416, 454, 479, 530, 578, 638, 676, 733, 788, 835, 850, 856, 875, 894, 920, 965, 969, 994, 1035, 1068, 1092, 1119, 1121, 1128, 1160, 1166, 1192, 1207, 1226, 1282, 1287, 1312, 1326, 1338, 1409, 1443, 1503, 1534, 1542, 1621, 1650, 3112, 3122, 3137, 3174, 3178, 3200, 3209, 3213, 3215
Zero-point energy: 440.8 kJ/mol
Entropy at 298.15 K (vibrations below 60 cm^-1 counted as 60): 445.7 J/(mol K)
Rotational constants (GHz): 1.566, 0.324, 0.305

Clc1ccc([C@@H]2O[C@@H]2[C@H]2CO2)cc1, C10H9ClO2:

Harmonic vibrations (cm^-1): 32, 49, 70, 126, 158, 222, 273, 299, 323, 363, 415, 448, 483, 521, 580, 638, 680, 736, 789, 835, 848, 861, 872, 894, 916, 968, 981, 991, 1035, 1061, 1102, 1118, 1121, 1130, 1160, 1170, 1192, 1208, 1223, 1274, 1283, 1313, 1326, 1339, 1410, 1442, 1506, 1534, 1543, 1621, 1650, 3114, 3125, 3137, 3164, 3180, 3199, 3212, 3213, 3214
Zero-point energy: 440.8 kJ/mol
Entropy at 298.15 K (vibrations below 60 cm^-1 counted as 60): 445.7 J/(mol K)
Rotational constants (GHz): 1.549, 0.329, 0.310

O=C(Cc1ccccc1)n1cccc1, C12H11NO:

Harmonic vibrations (cm^-1): 23, 43, 64, 115, 148, 186, 256, 311, 405, 411, 467, 521, 534, 605, 613, 625, 650, 702, 708, 731, 758, 774, 850, 863, 874, 879, 904, 928, 947, 963, 992, 1009, 1018, 1042, 1051, 1080, 1095, 1103, 1134, 1174, 1202, 1208, 1223, 1289, 1306, 1334, 1358, 1366, 1386, 1448, 1485, 1491, 1515, 1534, 1587, 1634, 1653, 1771, 3070, 3124, 3166, 3177, 3189, 3198, 3210, 3251, 3263, 3291, 3295
Zero-point energy: 529.8 kJ/mol
Entropy at 298.15 K (vibrations below 60 cm^-1 counted as 60): 446.0 J/(mol K)
Rotational constants (GHz): 1.311, 0.454, 0.400

CC[C@@H]1C[C@@H](C)C[C@H]2OOC[C@@H]2N1, C10H19NO2:

Harmonic vibrations (cm^-1): 50, 91, 102, 115, 139, 220, 231, 235, 250, 298, 313, 320, 354, 385, 394, 456, 464, 554, 606, 642, 703, 759, 797, 817, 828, 863, 878, 910, 939, 956, 988, 1011, 1028, 1059, 1072, 1074, 1086, 1100, 1123, 1151, 1160, 1191, 1193, 1209, 1212, 1240, 1287, 1293, 1299, 1303, 1329, 1338, 1341, 1347, 1374, 1386, 1400, 1408, 1411, 1414, 1417, 1437, 1482, 1489, 1494, 1506, 1506, 1506, 1508, 1516, 1525, 2930, 2996, 3021, 3025, 3026, 3027, 3031, 3032, 3038, 3043, 3067, 3076, 3085, 3099, 3101, 3107, 3112, 3120, 3548
Zero-point energy: 755.8 kJ/mol
Entropy at 298.15 K (vibrations below 60 cm^-1 counted as 60): 465.7 J/(mol K)
Rotational constants (GHz): 0.991, 0.644, 0.421

CC[C@@H]1C[C@H](C)C[C@@H]2OOC[C@@H]2N1, C10H19NO2:

Harmonic vibrations (cm^-1): 51, 86, 116, 130, 164, 190, 226, 238, 258, 290, 301, 349, 360, 391, 446, 457, 465, 531, 595, 664, 691, 734, 790, 832, 849, 872, 885, 921, 949, 966, 973, 1012, 1031, 1035, 1060, 1064, 1084, 1098, 1105, 1128, 1159, 1179, 1197, 1208, 1232, 1250, 1270, 1282, 1295, 1300, 1312, 1340, 1344, 1361, 1372, 1383, 1392, 1400, 1407, 1411, 1416, 1422, 1477, 1484, 1498, 1501, 1503, 1506, 1508, 1512, 1519, 2990, 3000, 3006, 3014, 3022, 3028, 3035, 3037, 3039, 3048, 3068, 3072, 3083, 3102, 3111, 3113, 3131, 3133, 3508
Zero-point energy: 755.8 kJ/mol
Entropy at 298.15 K (vibrations below 60 cm^-1 counted as 60): 463.3 J/(mol K)
Rotational constants (GHz): 0.918, 0.669, 0.408

CN(C)c1cccc2c1SC2, C9H11NS:

Harmonic vibrations (cm^-1): 54, 115, 170, 182, 205, 223, 285, 304, 341, 379, 477, 500, 505, 560, 580, 613, 696, 724, 753, 773, 876, 904, 916, 969, 1032, 1058, 1080, 1082, 1103, 1124, 1165, 1174, 1184, 1224, 1253, 1287, 1349, 1379, 1449, 1456, 1469, 1477, 1493, 1504, 1508, 1518, 1538, 1619, 1651, 2967, 2978, 3086, 3090, 3093, 3135, 3145, 3150, 3185, 3204, 3214
Zero-point energy: 475.7 kJ/mol
Entropy at 298.15 K (vibrations below 60 cm^-1 counted as 60): 414.6 J/(mol K)
Rotational constants (GHz): 1.419, 0.926, 0.579